Distorted molecules, calculated positions (Å) and forces (eV/Å, ±0.009). Atoms in the order of the SMILES, hydrogens last

**CC(=O)OCOC(=S)CC(F)F**

Energy above the relaxed shape: 5.583 eV

C1: at (-1.652, -2.921, 1.930); force (-4.493, 2.183, -2.503)
C2: at (-1.055, -1.566, 2.016); force (-0.221, -2.737, -1.777)
O3: at (-1.568, -0.590, 2.352); force (-2.518, 4.532, 2.258)
O4: at (0.061, -1.629, 1.396); force (5.738, -1.107, -2.440)
C5: at (0.911, -0.414, 0.879); force (-1.812, -4.078, 10.527)
O6: at (0.199, -0.129, -0.143); force (0.788, 6.411, -3.656)
C7: at (0.730, 1.188, -0.389); force (0.058, 3.457, -1.620)
S8: at (2.005, 2.246, 0.350); force (-2.859, -3.477, -1.196)
C9: at (-0.041, 1.906, -1.545); force (1.169, 3.311, 1.619)
C10: at (0.868, 2.215, -2.771); force (7.064, -6.711, 9.527)
F11: at (0.348, 2.604, -3.727); force (-5.987, 5.366, -9.513)
F12: at (1.176, 0.838, -3.112); force (0.945, 0.155, 0.063)
H13: at (-2.615, -2.987, 2.388); force (-0.318, 0.222, 1.239)
H14: at (-2.052, -3.108, 0.880); force (1.418, 0.268, 0.821)
H15: at (-1.048, -3.630, 2.242); force (2.872, -3.500, 1.206)
H16: at (1.925, -0.680, 0.811); force (1.035, -0.943, -0.863)
H17: at (0.842, 0.112, 1.968); force (-0.067, 0.425, -3.128)
H18: at (-0.879, 1.299, -1.798); force (-0.638, -0.147, -0.622)
H19: at (-0.337, 3.028, -1.229); force (0.175, -2.735, -0.039)
H20: at (1.931, 2.717, -2.567); force (-2.349, -0.897, 0.098)

**CN(C)[C@H]1C=CCC[C@@H]1c1ccncc1**

Energy above the relaxed shape: 1.049 eV

C1: at (2.002, -1.561, 0.285); force (-0.018, -0.025, -0.058)
N2: at (0.738, -1.837, -0.372); force (0.091, -0.161, -0.089)
C3: at (-0.150, -2.593, 0.488); force (0.008, 0.037, -0.057)
C4: at (0.108, -0.699, -1.037); force (0.474, -0.631, 0.475)
C5: at (-0.824, -1.227, -2.099); force (-0.078, 0.005, 0.002)
C6: at (-1.988, -0.668, -2.435); force (-0.586, -0.575, -0.544)
C7: at (-2.500, 0.595, -1.811); force (-0.234, -1.549, -1.294)
C8: at (-1.321, 1.142, -1.148); force (-3.087, 6.019, 4.859)
C9: at (-0.639, 0.312, -0.139); force (0.933, -1.533, -0.222)
C10: at (0.262, 1.042, 0.819); force (-0.137, 0.225, -0.212)
C11: at (1.317, 1.838, 0.378); force (0.004, 0.010, 0.010)
C12: at (2.112, 2.495, 1.308); force (-0.023, -0.015, 0.016)
N13: at (1.928, 2.423, 2.631); force (0.018, 0.003, -0.039)
C14: at (0.908, 1.671, 3.048); force (0.021, -0.002, 0.007)
C15: at (0.061, 0.975, 2.194); force (-0.043, -0.056, -0.050)
H16: at (2.637, -0.974, -0.377); force (0.008, 0.000, 0.005)
H17: at (2.503, -2.509, 0.484); force (0.007, 0.001, 0.011)
H18: at (1.905, -1.023, 1.235); force (-0.008, 0.020, 0.033)
H19: at (-0.378, -2.082, 1.434); force (-0.006, 0.013, 0.022)
H20: at (-1.087, -2.793, -0.031); force (0.001, -0.002, 0.007)
H21: at (0.317, -3.546, 0.731); force (0.004, -0.019, 0.011)
H22: at (0.924, -0.165, -1.537); force (-0.006, 0.031, 0.022)
H23: at (-0.491, -2.134, -2.587); force (0.006, 0.015, -0.005)
H24: at (-2.599, -1.139, -3.197); force (0.044, -0.118, -0.037)
H25: at (-2.895, 1.255, -2.584); force (0.131, 0.073, 0.066)
H26: at (-3.344, 0.360, -1.153); force (0.237, 0.136, 0.175)
H27: at (-1.827, 2.097, -0.407); force (1.244, -2.110, -1.794)
H28: at (-0.705, 1.773, -1.718); force (1.102, 0.118, -1.218)
H29: at (-1.375, -0.245, 0.448); force (-0.086, 0.082, -0.088)
H30: at (1.531, 1.947, -0.677); force (0.002, 0.005, -0.010)
H31: at (2.939, 3.110, 0.978); force (0.001, 0.004, -0.002)
H32: at (0.763, 1.622, 4.120); force (-0.008, -0.004, -0.009)
H33: at (-0.744, 0.377, 2.602); force (-0.014, 0.005, 0.009)